Calculated conformers of [N-]=[N+]=NCCN (gas phase, atoms numbered as in the SMILES, hydrogens last, machine-learned potential, ±0.4 kJ/mol):

{"conformer": "1", "shape": "N2-N3-C4-C5 -170°; N3-C4-C5-N6 65°; C4-C5-N6-H11 -63°", "delta_e_kj_per_mol": 0.0}
{"conformer": "2", "shape": "N2-N3-C4-C5 -179°; N3-C4-C5-N6 61°; C4-C5-N6-H11 61°", "delta_e_kj_per_mol": 1.0}
{"conformer": "3", "shape": "N2-N3-C4-C5 -119°; N3-C4-C5-N6 64°; C4-C5-N6-H11 -70°", "delta_e_kj_per_mol": 1.5}
{"conformer": "4", "shape": "N2-N3-C4-C5 -82°; N3-C4-C5-N6 66°; C4-C5-N6-H11 76°", "delta_e_kj_per_mol": 2.5}
{"conformer": "5", "shape": "N2-N3-C4-C5 73°; N3-C4-C5-N6 178°; C4-C5-N6-H11 -60°", "delta_e_kj_per_mol": 5.0}